Calculated geometry and vibrations (gas phase, Å, at the energy minimum):

**COC[C@@H]1CCC=C1OC(F)(F)F, C8H11F3O2**

Frequencies (harmonic, cm-1): 27, 46, 82, 95, 104, 145, 176, 216, 243, 253, 322, 368, 384, 440, 495, 544, 620, 638, 684, 725, 753, 802, 833, 866, 899, 922, 956, 992, 1036, 1041, 1092, 1114, 1172, 1182, 1190, 1201, 1218, 1237, 1244, 1258, 1266, 1294, 1312, 1321, 1344, 1359, 1402, 1422, 1481, 1487, 1500, 1507, 1511, 1527, 1718, 2977, 2996, 3017, 3047, 3050, 3052, 3069, 3088, 3122, 3141, 3235
Zero-point energy: 118.5 kcal/mol
Entropy at 298.15 K (vibrations below 60 cm^-1 counted as 60): 470.5 J/(mol K)
Rotational constants (GHz): 1.206, 0.530, 0.443

24
COC[C@@H]1CCC=C1OC(F)(F)F
C -2.8191 1.2039 -0.3449
O -1.5567 0.6043 -0.5189
C -0.5128 1.5009 -0.2185
C 0.8153 0.7876 -0.4063
C 0.9744 0.1223 -1.7873
C 0.7234 -1.3851 -1.5714
C 0.9119 -1.5727 -0.0911
C 0.9524 -0.3881 0.5102
O 1.0383 -0.0638 1.8542
C 1.0378 -1.0590 2.7611
F -0.0665 -1.8008 2.7094
F 1.1107 -0.5051 3.9585
F 2.0764 -1.8820 2.6175
H -3.5699 0.4594 -0.5927
H -2.9614 1.5286 0.6900
H -2.9385 2.0699 -1.0035
H -0.5588 2.3706 -0.8863
H -0.6074 1.8611 0.8132
H 1.6032 1.5189 -0.2125
H 1.9924 0.2737 -2.1427
H 0.2931 0.5515 -2.5189
H 1.4083 -1.9986 -2.1564
H -0.2927 -1.6625 -1.8561
H 0.9464 -2.5349 0.3934

**C=C/C=C(\C(=O)O)C1CCC1, C9H12O2**

Frequencies (harmonic, cm-1): 39, 67, 100, 132, 142, 185, 221, 288, 324, 370, 400, 450, 514, 602, 630, 667, 695, 774, 793, 812, 868, 919, 932, 941, 948, 966, 976, 1012, 1040, 1057, 1135, 1163, 1173, 1199, 1228, 1251, 1257, 1262, 1278, 1287, 1317, 1322, 1365, 1405, 1459, 1484, 1492, 1518, 1636, 1686, 1786, 3051, 3058, 3064, 3071, 3118, 3130, 3141, 3144, 3149, 3224, 3246, 3772
Zero-point energy: 121.1 kcal/mol
Entropy at 298.15 K (vibrations below 60 cm^-1 counted as 60): 433.7 J/(mol K)
Rotational constants (GHz): 1.454, 0.816, 0.551

23
C=C/C=C(\C(=O)O)C1CCC1
C -1.3654 1.2603 3.3801
C -1.2863 1.4209 2.0518
C -0.3917 0.6018 1.2545
C -0.1793 0.6342 -0.0771
C -0.9001 1.5945 -0.9512
O -1.9049 2.2102 -0.6895
O -0.2906 1.7231 -2.1531
C 0.8073 -0.2741 -0.7446
C 0.3128 -1.2690 -1.8267
C 1.3816 -2.2592 -1.3187
C 1.3992 -1.4806 0.0144
H -2.0256 1.8679 3.9809
H -0.7701 0.5144 3.8910
H -1.8907 2.1595 1.5491
H 0.1940 -0.1155 1.8204
H -0.8244 2.3591 -2.6459
H 1.6180 0.3183 -1.1741
H -0.6921 -1.6205 -1.5905
H 0.3512 -0.9451 -2.8628
H 2.3181 -2.1387 -1.8607
H 1.1218 -3.3138 -1.2828
H 2.3481 -1.3466 0.5292
H 0.6693 -1.9011 0.7063

**N#C[C@@H]1C[C@H](F)N1CN, C5H8FN3**

Frequencies (harmonic, cm-1): 72, 98, 130, 137, 175, 246, 265, 382, 457, 515, 568, 584, 665, 788, 827, 843, 920, 998, 1031, 1054, 1078, 1104, 1141, 1170, 1229, 1238, 1258, 1314, 1345, 1375, 1380, 1407, 1416, 1488, 1495, 1668, 2292, 3052, 3055, 3059, 3112, 3114, 3187, 3544, 3631
Zero-point energy: 85.6 kcal/mol
Entropy at 298.15 K (vibrations below 60 cm^-1 counted as 60): 393.6 J/(mol K)
Rotational constants (GHz): 1.985, 1.366, 0.956

17
N#C[C@@H]1C[C@H](F)N1CN
N 0.7398 -3.2488 1.1543
C 0.2667 -2.2307 0.8771
C -0.3341 -0.9412 0.5399
C -1.5868 -0.9180 -0.3650
C -0.8760 0.2210 -1.0915
F -0.8760 0.1713 -2.4622
N 0.3774 -0.1829 -0.5016
C 1.3528 0.8110 -0.1030
N 0.8281 1.7780 0.8552
H -0.4834 -0.3605 1.4526
H -1.6518 -1.7979 -0.9971
H -2.5353 -0.7014 0.1123
H -1.2110 1.2229 -0.8129
H 1.7104 1.2797 -1.0198
H 2.1884 0.2756 0.3448
H 1.4855 1.9620 1.5969
H 0.6051 2.6600 0.4200

**CC(C)CN(C)C(=O)CBr, C7H14BrNO**

Frequencies (harmonic, cm-1): 44, 49, 75, 96, 132, 156, 176, 226, 249, 286, 316, 343, 402, 410, 439, 506, 566, 629, 762, 775, 834, 899, 914, 935, 963, 982, 1026, 1105, 1135, 1146, 1164, 1207, 1218, 1243, 1264, 1328, 1342, 1379, 1404, 1409, 1428, 1451, 1475, 1480, 1490, 1495, 1498, 1501, 1512, 1518, 1539, 1719, 3016, 3029, 3032, 3035, 3039, 3100, 3102, 3112, 3113, 3115, 3118, 3126, 3165, 3202
Zero-point energy: 130.0 kcal/mol
Entropy at 298.15 K (vibrations below 60 cm^-1 counted as 60): 465.8 J/(mol K)
Rotational constants (GHz): 1.663, 0.472, 0.451

24
CC(C)CN(C)C(=O)CBr
C 1.0342 1.2450 -1.0581
C -0.4166 1.3533 -0.6089
C -1.2491 2.1342 -1.6172
C -1.0428 -0.0265 -0.4130
N -0.3410 -0.8533 0.5578
C -0.4165 -0.4192 1.9382
C 0.4817 -1.8324 0.1016
O 0.5958 -2.1141 -1.0816
C 1.2745 -2.6276 1.1195
Br 2.7416 -1.5684 1.8368
H 1.0992 0.7121 -2.0073
H 1.6414 0.7028 -0.3332
H 1.4696 2.2355 -1.1885
H -0.4493 1.8872 0.3464
H -1.2435 1.6306 -2.5852
H -0.8460 3.1361 -1.7593
H -2.2856 2.2300 -1.2921
H -2.0757 0.0829 -0.0727
H -1.0435 -0.5676 -1.3568
H -1.4412 -0.1146 2.1481
H -0.1544 -1.2201 2.6204
H 0.2465 0.4246 2.1347
H 1.7282 -3.4619 0.6017
H 0.6924 -2.9687 1.9688

**CN(C[Si](C)(C)c1nc(Br)c[nH]1)C(=O)O, C8H14BrN3O2Si**

Frequencies (harmonic, cm-1): 15, 53, 67, 80, 85, 97, 121, 146, 154, 160, 181, 191, 205, 209, 217, 285, 311, 324, 337, 373, 397, 468, 531, 564, 591, 640, 646, 688, 693, 706, 738, 766, 774, 785, 810, 814, 839, 856, 869, 962, 988, 1061, 1121, 1148, 1158, 1191, 1212, 1259, 1286, 1292, 1294, 1307, 1342, 1347, 1389, 1448, 1454, 1459, 1463, 1467, 1474, 1486, 1502, 1511, 1550, 1565, 1756, 3026, 3027, 3030, 3038, 3093, 3112, 3114, 3115, 3117, 3122, 3190, 3291, 3434, 3814
Zero-point energy: 141.2 kcal/mol
Entropy at 298.15 K (vibrations below 60 cm^-1 counted as 60): 573.0 J/(mol K)
Rotational constants (GHz): 0.743, 0.187, 0.162

29
CN(C[Si](C)(C)c1nc(Br)c[nH]1)C(=O)O
C 0.9407 -1.8755 -2.2851
N 1.1938 -1.3444 -0.9581
C 0.1485 -1.5395 0.0482
Si -1.1694 -0.1768 0.1595
C -2.6028 -0.8489 1.1340
C -1.7080 0.3838 -1.5321
C -0.4549 1.2815 1.0730
N -1.2145 2.3284 1.4014
C -0.3821 3.1772 2.0542
Br -0.9719 4.8135 2.7363
C 0.8902 2.6736 2.1373
N 0.8231 1.4624 1.5094
C 2.3831 -0.8648 -0.5764
O 2.6527 -0.4562 0.5477
O 3.3057 -0.8587 -1.5639
H 1.6852 -1.5106 -2.9810
H 0.9643 -2.9667 -2.2700
H -0.0442 -1.5523 -2.6152
H 0.6274 -1.6590 1.0212
H -0.3434 -2.4905 -0.1760
H -3.1224 -1.6370 0.5873
H -3.3113 -0.0455 1.3368
H -2.2763 -1.2531 2.0926
H -2.2211 -0.4069 -2.0817
H -0.8621 0.7308 -2.1266
H -2.3974 1.2215 -1.4199
H 1.7889 3.0638 2.5757
H 1.5888 0.8147 1.3381
H 4.0893 -0.4647 -1.1670

**O=C(/C=C(\O)CO)COC(F)(F)F, C6H7F3O4**

Frequencies (harmonic, cm-1): 15, 37, 69, 93, 121, 128, 164, 176, 218, 286, 303, 395, 438, 462, 488, 530, 555, 610, 622, 648, 662, 711, 828, 904, 937, 950, 957, 992, 1024, 1115, 1124, 1176, 1199, 1218, 1251, 1275, 1292, 1319, 1364, 1402, 1411, 1419, 1481, 1489, 1494, 1650, 1689, 3038, 3069, 3102, 3128, 3208, 3266, 3844
Zero-point energy: 87.7 kcal/mol
Entropy at 298.15 K (vibrations below 60 cm^-1 counted as 60): 476.8 J/(mol K)
Rotational constants (GHz): 1.369, 0.356, 0.299

20
O=C(/C=C(\O)CO)COC(F)(F)F
O -1.9671 -0.7956 -1.0077
C -0.7993 -0.5431 -0.6822
C -0.4505 0.2864 0.4335
C -1.4433 0.8354 1.1871
O -2.7294 0.6488 0.9494
C -1.2036 1.7131 2.3806
O 0.1471 2.0387 2.5898
C 0.2730 -1.1830 -1.5336
O 1.5636 -0.7211 -1.1294
C 2.5921 -1.3434 -1.7215
F 2.6285 -2.6492 -1.4376
F 3.7108 -0.7919 -1.2938
F 2.5505 -1.2421 -3.0539
H 0.5774 0.4604 0.6961
H -2.7799 0.0498 0.1599
H -1.5423 1.1749 3.2654
H -1.8379 2.5976 2.2794
H 0.4231 2.6533 1.9073
H 0.0864 -0.9250 -2.5747
H 0.2008 -2.2639 -1.4140